## Calculated reaction energies (isolated molecules, 298.15 K, ±0.5 kcal/mol)

reaction: ΔH (kcal/mol)
SC1CC(Cl)CO1 + ClCl -> SC1(Cl)CC(Cl)CO1 + Cl: -29.5
SC1CC(Cl)CO1 + ClCl -> SC1CC(Cl)C(Cl)O1 + Cl: -33.0
SC1CC(Cl)CO1 -> SC1C=CCO1 + Cl: 14.0
SC1CC(Cl)CO1 + O -> OC1COC(S)C1 + Cl: 3.4